## Geometry and vibrations, calculated (isolated molecules, Å, at the energy minimum)

### C=CC(=O)[C@@H]1CCN(P(C)C)C[C@H]1C, C11H20NOP

Vibrational wavenumbers, cm⁻¹: 35, 43, 70, 102, 113, 129, 160, 175, 185, 205, 214, 226, 244, 268, 280, 334, 356, 370, 399, 442, 450, 488, 507, 538, 580, 681, 711, 739, 781, 821, 827, 861, 874, 903, 910, 940, 955, 961, 971, 974, 1014, 1028, 1031, 1052, 1116, 1132, 1148, 1172, 1205, 1215, 1231, 1286, 1304, 1310, 1314, 1318, 1326, 1337, 1361, 1374, 1380, 1411, 1416, 1419, 1450, 1461, 1464, 1474, 1479, 1487, 1493, 1501, 1506, 1513, 1666, 1730, 2924, 2924, 3020, 3025, 3028, 3029, 3039, 3065, 3085, 3090, 3093, 3100, 3111, 3112, 3120, 3128, 3134, 3156, 3179, 3246
Zero-point energy: 185.2 kcal/mol
Entropy at 298.15 K (vibrations below 60 cm^-1 counted as 60): 532.5 J/(mol K)
Rotational constants (GHz): 1.266, 0.310, 0.288

34
C11H20NOP
C 1.853 -0.279 -3.977
C 1.832 0.982 -3.538
C 1.343 1.422 -2.207
O 1.394 2.604 -1.924
C 0.739 0.409 -1.255
C -0.739 0.215 -1.625
C -1.411 -0.750 -0.662
N -1.274 -0.275 0.707
P -2.456 -0.830 1.806
C -1.613 -2.169 2.750
C -2.390 0.472 3.090
C 0.122 -0.150 1.093
C 0.873 0.837 0.205
C 2.329 0.921 0.641
H 1.503 -1.104 -3.372
H 2.223 -0.517 -4.963
H 2.187 1.793 -4.163
H 1.252 -0.551 -1.377
H -0.831 -0.157 -2.647
H -1.245 1.182 -1.572
H -2.472 -0.841 -0.891
H -0.959 -1.748 -0.783
H -1.405 -3.011 2.089
H -2.286 -2.519 3.533
H -0.682 -1.841 3.214
H -1.387 0.640 3.483
H -2.775 1.403 2.680
H -3.035 0.166 3.915
H 0.630 -1.128 1.041
H 0.182 0.188 2.127
H 0.404 1.817 0.312
H 2.873 1.662 0.059
H 2.824 -0.045 0.521
H 2.400 1.204 1.692

### C=CC(=O)[C@@H]1CCO[C@@H]2[C@@H]1[C@@H](N)SCN2/C=N\O, C11H17N3O3S

Vibrational wavenumbers, cm⁻¹: 18, 21, 38, 67, 92, 106, 123, 160, 175, 207, 224, 263, 267, 286, 299, 311, 334, 359, 388, 398, 415, 444, 468, 500, 513, 536, 564, 576, 642, 671, 703, 733, 786, 807, 838, 867, 891, 895, 900, 912, 940, 959, 963, 975, 996, 1008, 1024, 1040, 1066, 1093, 1117, 1130, 1161, 1176, 1188, 1226, 1239, 1254, 1271, 1285, 1304, 1305, 1328, 1334, 1344, 1350, 1374, 1384, 1400, 1415, 1417, 1423, 1443, 1454, 1470, 1479, 1499, 1512, 1667, 1670, 1728, 1731, 3026, 3040, 3052, 3056, 3075, 3078, 3080, 3093, 3123, 3157, 3184, 3186, 3222, 3245, 3500, 3583, 3857
Zero-point energy: 180.8 kcal/mol
Entropy at 298.15 K (vibrations below 60 cm^-1 counted as 60): 560.8 J/(mol K)
Rotational constants (GHz): 0.631, 0.291, 0.246

35
C11H17N3O3S
C 2.273 1.195 -3.228
C 2.655 0.899 -1.983
C 1.881 1.150 -0.743
O 2.460 1.112 0.328
C 0.402 1.497 -0.823
C 0.033 2.660 0.113
C -0.083 2.242 1.573
O -0.949 1.119 1.727
C -0.441 0.009 1.006
C -0.517 0.304 -0.490
C -0.280 -0.947 -1.330
N 0.989 -1.562 -1.001
S -1.746 -2.054 -1.168
C -2.306 -1.481 0.478
N -1.194 -1.168 1.341
C -0.750 -1.898 2.416
N -1.158 -2.962 3.002
O -2.338 -3.504 2.436
H 1.312 1.634 -3.456
H 2.933 1.012 -4.063
H 3.635 0.481 -1.793
H 0.173 1.797 -1.845
H -0.931 3.056 -0.212
H 0.768 3.462 0.028
H 0.901 2.002 1.978
H -0.527 3.041 2.162
H 0.603 -0.147 1.297
H -1.533 0.652 -0.692
H -0.250 -0.668 -2.383
H 1.218 -2.270 -1.685
H 0.926 -2.039 -0.109
H -2.903 -2.276 0.898
H -2.919 -0.592 0.355
H 0.140 -1.485 2.874
H -2.477 -4.272 2.993

### C=CC(=O)[C@@H]1CCOCC[C@@H]1[Si](C)(C)COCC, C14H26O3Si

Vibrational wavenumbers, cm⁻¹: 22, 28, 54, 57, 75, 78, 89, 113, 118, 126, 128, 135, 162, 167, 187, 204, 217, 222, 231, 253, 256, 268, 291, 351, 366, 382, 399, 437, 464, 494, 534, 566, 646, 693, 698, 704, 715, 742, 773, 793, 804, 821, 826, 830, 859, 871, 894, 897, 910, 920, 955, 989, 1037, 1041, 1046, 1053, 1075, 1090, 1095, 1121, 1130, 1140, 1164, 1169, 1188, 1190, 1242, 1249, 1267, 1279, 1290, 1295, 1302, 1310, 1313, 1319, 1327, 1350, 1382, 1394, 1399, 1401, 1414, 1424, 1433, 1446, 1460, 1461, 1469, 1472, 1472, 1484, 1494, 1496, 1508, 1512, 1523, 1532, 1655, 1735, 2948, 2978, 2985, 2986, 2993, 3020, 3024, 3026, 3029, 3030, 3045, 3046, 3052, 3073, 3075, 3097, 3104, 3105, 3107, 3113, 3128, 3129, 3131, 3150, 3194, 3248
Zero-point energy: 239.1 kcal/mol
Entropy at 298.15 K (vibrations below 60 cm^-1 counted as 60): 652.0 J/(mol K)
Rotational constants (GHz): 0.453, 0.290, 0.238

44
C14H26O3Si
C 3.718 0.401 -0.560
C 2.431 0.533 -0.231
C 1.794 -0.413 0.731
O 2.384 -1.409 1.114
C 0.411 -0.054 1.250
C 0.388 -0.139 2.785
C 0.230 -1.524 3.395
O -1.082 -2.021 3.181
C -1.201 -2.906 2.087
C -0.548 -2.405 0.800
C -0.717 -0.890 0.580
Si -1.104 -0.513 -1.227
C -2.725 -1.352 -1.638
C 0.220 -1.091 -2.408
C -1.431 1.334 -1.467
O -0.252 2.105 -1.279
C -0.480 3.488 -1.472
C 0.824 4.220 -1.267
H 4.304 -0.406 -0.140
H 4.198 1.088 -1.241
H 1.817 1.329 -0.629
H 0.239 0.990 0.979
H -0.451 0.462 3.143
H 1.301 0.314 3.180
H 0.357 -1.446 4.475
H 0.983 -2.215 3.013
H -0.787 -3.888 2.347
H -2.275 -3.023 1.940
H 0.514 -2.651 0.797
H -0.991 -2.979 -0.019
H -1.638 -0.582 1.094
H -3.053 -1.080 -2.643
H -2.637 -2.439 -1.608
H -3.512 -1.063 -0.940
H -0.138 -1.019 -3.436
H 1.130 -0.499 -2.325
H 0.480 -2.134 -2.218
H -2.215 1.668 -0.770
H -1.829 1.502 -2.478
H -0.869 3.655 -2.483
H -1.241 3.836 -0.764
H 1.204 4.048 -0.262
H 0.681 5.291 -1.403
H 1.569 3.877 -1.983

### C=CC(=O)[C@@H]1S[C@@H](Oc2cccc3c2NCCC3)[C@@H]2NCC[C@H]2S1, C18H22N2O2S2

Vibrational wavenumbers, cm⁻¹: 14, 22, 33, 42, 48, 83, 88, 100, 109, 121, 141, 153, 172, 211, 218, 254, 283, 287, 296, 316, 332, 340, 358, 384, 430, 441, 446, 482, 498, 504, 531, 543, 553, 588, 596, 621, 670, 673, 677, 714, 748, 772, 782, 799, 811, 825, 833, 840, 866, 870, 895, 897, 913, 928, 949, 967, 989, 998, 1005, 1006, 1035, 1047, 1069, 1077, 1082, 1088, 1097, 1103, 1114, 1128, 1150, 1168, 1177, 1178, 1208, 1211, 1216, 1221, 1241, 1247, 1265, 1270, 1275, 1296, 1297, 1303, 1316, 1326, 1330, 1343, 1360, 1369, 1381, 1382, 1392, 1416, 1440, 1444, 1471, 1484, 1493, 1503, 1512, 1520, 1537, 1541, 1635, 1660, 1663, 1747, 2968, 2969, 3012, 3024, 3048, 3063, 3071, 3076, 3080, 3090, 3094, 3101, 3115, 3128, 3155, 3169, 3185, 3188, 3207, 3256, 3555, 3599
Zero-point energy: 237.4 kcal/mol
Entropy at 298.15 K (vibrations below 60 cm^-1 counted as 60): 653.2 J/(mol K)
Rotational constants (GHz): 0.335, 0.131, 0.119

46
C18H22N2O2S2
C 4.995 0.040 2.915
C 4.356 -0.820 2.121
C 2.974 -0.533 1.653
O 2.331 0.415 2.051
C 2.385 -1.549 0.684
S 1.151 -0.896 -0.453
C -0.270 -0.532 0.661
O -1.360 -0.223 -0.178
C -1.388 1.081 -0.656
C -1.532 2.156 0.202
C -1.583 3.444 -0.322
C -1.491 3.625 -1.695
C -1.352 2.547 -2.567
C -1.310 1.247 -2.045
N -1.237 0.133 -2.870
C -0.711 0.335 -4.206
C -1.456 1.491 -4.850
C -1.214 2.769 -4.055
C -0.648 -1.740 1.475
N -1.740 -1.444 2.390
C -1.795 -2.574 3.330
C -0.338 -3.085 3.417
C 0.428 -2.159 2.468
S 1.847 -2.958 1.707
H 6.005 -0.144 3.249
H 4.499 0.945 3.236
H 4.825 -1.735 1.784
H 3.173 -1.952 0.046
H -0.009 0.307 1.304
H -1.604 1.977 1.266
H -1.695 4.293 0.337
H -1.526 4.624 -2.110
H -0.925 -0.697 -2.393
H -0.856 -0.585 -4.771
H 0.365 0.557 -4.191
H -1.131 1.620 -5.883
H -2.521 1.251 -4.861
H -0.207 3.138 -4.265
H -1.904 3.552 -4.371
H -0.859 -2.573 0.788
H -2.609 -1.307 1.894
H -2.449 -3.376 2.977
H -2.169 -2.234 4.294
H 0.065 -3.047 4.425
H -0.275 -4.116 3.068
H 0.765 -1.270 3.002

### C=CC(=O)[C@@H]1S[C@H]2CCN[C@@H]2[C@H](Oc2cccc3c2NCCC3)S1, C18H22N2O2S2

Vibrational wavenumbers, cm⁻¹: 21, 26, 40, 56, 70, 80, 91, 103, 128, 135, 150, 169, 184, 208, 224, 241, 246, 296, 300, 314, 325, 345, 367, 414, 441, 456, 459, 478, 492, 504, 515, 534, 563, 570, 591, 633, 666, 680, 688, 732, 744, 768, 779, 801, 802, 818, 832, 836, 858, 871, 887, 893, 902, 918, 946, 956, 958, 970, 988, 1001, 1011, 1014, 1042, 1048, 1083, 1093, 1100, 1114, 1119, 1128, 1168, 1177, 1185, 1193, 1207, 1210, 1218, 1235, 1258, 1267, 1270, 1286, 1288, 1300, 1304, 1309, 1319, 1329, 1345, 1353, 1360, 1366, 1368, 1371, 1401, 1410, 1453, 1477, 1481, 1487, 1491, 1501, 1514, 1522, 1523, 1544, 1635, 1661, 1669, 1729, 3012, 3020, 3038, 3041, 3051, 3056, 3065, 3076, 3083, 3092, 3097, 3099, 3108, 3128, 3159, 3171, 3181, 3198, 3214, 3249, 3508, 3608
Zero-point energy: 237.7 kcal/mol
Entropy at 298.15 K (vibrations below 60 cm^-1 counted as 60): 645.9 J/(mol K)
Rotational constants (GHz): 0.332, 0.169, 0.159

46
C18H22N2O2S2
C 2.105 -0.172 3.335
C 0.946 0.282 2.853
C 0.785 1.273 1.764
O -0.328 1.666 1.479
C 2.032 1.789 1.037
S 1.797 3.368 0.200
C 0.794 2.801 -1.182
C 0.507 3.896 -2.204
C 0.270 3.094 -3.514
N 0.643 1.688 -3.250
C 1.470 1.743 -2.049
C 1.627 0.390 -1.392
O 0.341 -0.061 -1.053
C 0.175 -1.361 -0.621
C 1.096 -2.377 -0.802
C 0.805 -3.658 -0.334
C -0.395 -3.896 0.317
C -1.328 -2.878 0.504
C -1.053 -1.593 0.026
N -1.954 -0.549 0.145
C -3.119 -0.680 1.012
C -2.971 -1.813 2.014
C -2.604 -3.093 1.271
S 2.774 0.469 0.021
H 3.061 0.125 2.927
H 2.122 -0.877 4.152
H 0.004 -0.047 3.272
H 2.806 1.983 1.781
H -0.136 2.396 -0.786
H -0.346 4.509 -1.922
H 1.375 4.549 -2.307
H 0.892 3.487 -4.316
H -0.765 3.142 -3.843
H -0.193 1.163 -3.016
H 2.470 2.093 -2.320
H 2.118 -0.294 -2.088
H 2.040 -2.190 -1.290
H 1.524 -4.453 -0.470
H -0.616 -4.883 0.703
H -1.510 0.354 0.173
H -4.007 -0.867 0.401
H -3.267 0.271 1.520
H -3.903 -1.932 2.566
H -2.183 -1.572 2.732
H -3.420 -3.358 0.592
H -2.479 -3.928 1.962

### C=CC(=O)[C@@H]1S[C@H]2CCN[C@H]2[C@H](Oc2cccc3c2NCCC3)S1, C18H22N2O2S2

Vibrational wavenumbers, cm⁻¹: 24, 36, 45, 67, 76, 82, 91, 102, 108, 136, 153, 170, 188, 220, 225, 248, 268, 277, 296, 305, 317, 354, 361, 411, 425, 432, 468, 480, 486, 513, 555, 567, 575, 586, 619, 644, 668, 688, 689, 725, 735, 761, 765, 783, 802, 815, 829, 838, 862, 863, 875, 884, 899, 912, 921, 954, 957, 983, 995, 996, 1014, 1033, 1044, 1072, 1081, 1093, 1096, 1103, 1120, 1131, 1139, 1152, 1175, 1186, 1198, 1207, 1220, 1222, 1240, 1250, 1263, 1271, 1280, 1295, 1307, 1310, 1324, 1326, 1328, 1348, 1364, 1368, 1370, 1379, 1382, 1397, 1440, 1477, 1485, 1487, 1492, 1497, 1513, 1521, 1521, 1550, 1635, 1661, 1663, 1755, 2968, 3006, 3022, 3044, 3055, 3057, 3060, 3066, 3075, 3091, 3099, 3100, 3118, 3122, 3153, 3171, 3190, 3199, 3217, 3255, 3494, 3627
Zero-point energy: 237.4 kcal/mol
Entropy at 298.15 K (vibrations below 60 cm^-1 counted as 60): 644.4 J/(mol K)
Rotational constants (GHz): 0.395, 0.152, 0.145

46
C18H22N2O2S2
C -0.886 -0.732 3.056
C 0.243 -0.059 2.829
C 0.216 1.217 2.069
O -0.809 1.758 1.725
C 1.593 1.834 1.772
S 1.530 3.465 1.030
C 0.827 3.079 -0.597
C 1.127 4.287 -1.487
C 2.527 3.984 -2.084
N 2.859 2.585 -1.747
C 1.592 1.987 -1.357
C 1.776 0.627 -0.706
O 0.489 0.070 -0.588
C 0.359 -1.295 -0.441
C 1.401 -2.203 -0.455
C 1.123 -3.565 -0.329
C -0.188 -3.991 -0.198
C -1.247 -3.082 -0.181
C -0.975 -1.715 -0.285
N -1.975 -0.766 -0.185
C -3.344 -1.179 -0.411
C -3.611 -2.441 0.393
C -2.676 -3.555 -0.064
S 2.663 0.670 0.877
H -0.883 -1.664 3.602
H -1.823 -0.356 2.669
H 1.200 -0.429 3.168
H 2.103 1.964 2.730
H -0.233 2.866 -0.482
H 0.377 4.344 -2.275
H 1.097 5.226 -0.935
H 2.511 4.103 -3.167
H 3.294 4.646 -1.688
H 3.450 2.590 -0.923
H 1.011 1.790 -2.265
H 2.413 0.025 -1.357
H 2.426 -1.876 -0.548
H 1.934 -4.278 -0.332
H -0.406 -5.048 -0.104
H -1.715 0.159 -0.478
H -3.999 -0.370 -0.093
H -3.543 -1.377 -1.472
H -4.651 -2.746 0.275
H -3.445 -2.222 1.449
H -2.724 -4.400 0.625
H -3.009 -3.927 -1.036